Calculated reaction thermochemistry (gas phase, 298.15 K, from a machine-learned potential, ±0.7 kcal/mol)

reaction                                                                       type                                             heat of reaction (kcal/mol)
CC(=O)OC=CCC(C)C + Br ⇌ CC(=O)OC(Br)CCC(C)C                                    addition of hydrogen bromide to the C=C bond     -16.3
CC(=O)OC=CCC(C)C + BrBr ⇌ CC(=O)OC(Br)C(Br)CC(C)C                              addition of bromine to the C=C bond              -26.4
NC=C=CC1CC1 + C=CC=C ⇌ NC1CC=CCC1=CC1CC1                                       Diels-Alder reaction with 1,3-butadiene          -49.5
NC=C=CC1CC1 + C=CC=C ⇌ NC=C1CC=CCC1C1CC1                                       Diels-Alder reaction with 1,3-butadiene          -53.0
CN(C)c1cnno1 + O[N+](=O)[O-] ⇌ CN(C)c1onnc1[N+](=O)[O-] + O                    nitration of the aromatic ring with nitric acid  -22.5
CN(C)c1cnno1 + ClCl ⇌ CN(CCl)c1cnno1 + Cl                                      chlorination of a saturated carbon               -30.8
CC(=O)Nc1cccc(C(=O)OCC2CC2)c1 + ClCl ⇌ CC(=O)Nc1cccc(C(=O)OCC2CC2)c1Cl + Cl    chlorination of the aromatic ring                -24.8
CC(=O)Nc1cccc(C(=O)OCC2CC2)c1 + ClCl ⇌ CC(=O)Nc1cccc(C(=O)OC(Cl)C2CC2)c1 + Cl  chlorination of a saturated carbon               -30.2
COc1ccc(-c2cccnc2)cc1 + ClCl ⇌ COc1ccc(-c2cnccc2Cl)cc1 + Cl                    chlorination of the aromatic ring                -28.0
COc1ccc(-c2cccnc2)cc1 + ClCl ⇌ ClCOc1ccc(-c2cccnc2)cc1 + Cl                    chlorination of a saturated carbon               -30.0
CC(C)(C)BCC=O + C ⇌ C=O + CCBC(C)(C)C                                          exchange of groups with methane                  13.7
Oc1ncccc1Cl + O[N+](=O)[O-] ⇌ O=[N+]([O-])c1ccc(Cl)c(O)n1 + O                  nitration of the aromatic ring with nitric acid  -27.6
Oc1ncccc1Cl + O[N+](=O)[O-] ⇌ O=[N+]([O-])c1ccnc(O)c1Cl + O                    nitration of the aromatic ring with nitric acid  -21.4
CC(C)C1CCOCC1 + ClCl ⇌ CC(C)(Cl)C1CCOCC1 + Cl                                  chlorination of a saturated carbon               -33.1
CC(C)C1CCOCC1 + ClCl ⇌ CC(C)C1CCOC(Cl)C1 + Cl                                  chlorination of a saturated carbon               -34.5